# Conformers (calculated, isolated molecules, atoms numbered as in the SMILES, hydrogens last, ±0.1 kcal/mol)

## O=C(O)C[C@H]1C(=O)OC[C@H]1Cc1ccccc1

conformer: shape | relative energy (kcal/mol)
- 1: O1-C2-O3-H18 -1°; O1-C2-C4-C5 -6°; C2-C4-C5-C6 176°; C9-C10-C11-C12 -65°; C10-C11-C12-C13 -72° | 0.00
- 2: O1-C2-O3-H18 0°; O1-C2-C4-C5 107°; C2-C4-C5-C6 178°; C9-C10-C11-C12 -65°; C10-C11-C12-C13 102° | 1.16
- 3: O1-C2-O3-H18 -178°; O1-C2-C4-C5 120°; C2-C4-C5-C6 81°; C9-C10-C11-C12 -65°; C10-C11-C12-C13 106°; hydrogen bond O3-H···O7 1.77 Å | 1.75

## O=C(O)C[C@H]1C(=O)OC[C@@H]1Cc1ccccc1

- 1: O1-C2-O3-H18 -2°; O1-C2-C4-C5 -14°; C2-C4-C5-C6 159°; C9-C10-C11-C12 58°; C10-C11-C12-C13 -104° | 0.00
- 2: O1-C2-O3-H18 1°; O1-C2-C4-C5 -5°; C2-C4-C5-C6 -58°; C9-C10-C11-C12 61°; C10-C11-C12-C13 -104° | 0.52
- 3: O1-C2-O3-H18 1°; O1-C2-C4-C5 115°; C2-C4-C5-C6 175°; C9-C10-C11-C12 60°; C10-C11-C12-C13 77° | 0.75
- 4: O1-C2-O3-H18 -1°; O1-C2-C4-C5 32°; C2-C4-C5-C6 75°; C9-C10-C11-C12 63°; C10-C11-C12-C13 -100° | 1.03

## C#Cc1cc([C@H](C)[C@H](N(C)c2ccccc2)C(C)(C)C)n(CN)c1

- 1: C4-C5-C6-C7 -124°; C5-C6-C8-N9 26°; C6-C8-N9-C10 -76°; C8-N9-C11-C12 152°; C6-C8-C17-C18 180° | 0.00
- 2: C4-C5-C6-C7 42°; C5-C6-C8-N9 -69°; C6-C8-N9-C10 -78°; C8-N9-C11-C12 -35°; C6-C8-C17-C18 51° | 1.50
- 3: C4-C5-C6-C7 69°; C5-C6-C8-N9 -2°; C6-C8-N9-C10 -67°; C8-N9-C11-C12 -21°; C6-C8-C17-C18 59° | 2.26
- 4: C4-C5-C6-C7 -98°; C5-C6-C8-N9 -36°; C6-C8-N9-C10 -52°; C8-N9-C11-C12 2°; C6-C8-C17-C18 30° | 2.99
- 5: C4-C5-C6-C7 -117°; C5-C6-C8-N9 35°; C6-C8-N9-C10 114°; C8-N9-C11-C12 44°; C6-C8-C17-C18 -180° | 4.36

## C#Cc1cc([C@H](C)[C@@H](N(C)c2ccccc2)C(C)(C)C)n(CN)c1

- 1: C4-C5-C6-C7 25°; C5-C6-C8-N9 47°; C6-C8-N9-C10 54°; C8-N9-C11-C12 -45°; C6-C8-C17-C18 159° | 0.00
- 2: C4-C5-C6-C7 36°; C5-C6-C8-N9 72°; C6-C8-N9-C10 84°; C8-N9-C11-C12 35°; C6-C8-C17-C18 -179° | 0.38
- 3: C4-C5-C6-C7 -119°; C5-C6-C8-N9 175°; C6-C8-N9-C10 57°; C8-N9-C11-C12 176°; C6-C8-C17-C18 -47° | 1.48
- 4: C4-C5-C6-C7 67°; C5-C6-C8-N9 158°; C6-C8-N9-C10 62°; C8-N9-C11-C12 17°; C6-C8-C17-C18 68° | 2.05
- 5: C4-C5-C6-C7 79°; C5-C6-C8-N9 147°; C6-C8-N9-C10 -122°; C8-N9-C11-C12 -29°; C6-C8-C17-C18 180° | 2.17

## CC(=O)CC1=CCC[C@H]1N(C)C

- 1: C1-C2-C4-C5 -122°; C2-C4-C5-C6 -102°; C8-C9-N10-C11 49° | 0.00
- 2: C1-C2-C4-C5 168°; C2-C4-C5-C6 122°; C8-C9-N10-C11 51° | 0.49
- 3: C1-C2-C4-C5 76°; C2-C4-C5-C6 -134°; C8-C9-N10-C11 42° | 0.96
- 4: C1-C2-C4-C5 -83°; C2-C4-C5-C6 -17°; C8-C9-N10-C11 51° | 1.14

## C=C[C@H](C#N)C[C@H](C=C)C(=O)OC

- 1: C1-C2-C3-C4 -126°; C2-C3-C6-C7 178°; C3-C6-C7-C8 -175°; C6-C7-C8-C9 -7°; C6-C7-C10-O11 14° | 0.00
- 2: C1-C2-C3-C4 -123°; C2-C3-C6-C7 -66°; C3-C6-C7-C8 -65°; C6-C7-C8-C9 123°; C6-C7-C10-O11 -117° | 0.90
- 3: C1-C2-C3-C4 6°; C2-C3-C6-C7 -158°; C3-C6-C7-C8 67°; C6-C7-C8-C9 100°; C6-C7-C10-O11 107° | 1.11
- 4: C1-C2-C3-C4 -127°; C2-C3-C6-C7 51°; C3-C6-C7-C8 -175°; C6-C7-C8-C9 111°; C6-C7-C10-O11 74° | 1.11
- 5: C1-C2-C3-C4 -122°; C2-C3-C6-C7 -175°; C3-C6-C7-C8 -171°; C6-C7-C8-C9 118°; C6-C7-C10-O11 -93° | 1.51